# Computed bonds broken and formed (isolated molecules, 298.15 K, bond dissociation enthalpies in kJ/mol, ±1.9 kJ/mol)

C#CCC(=O)Cl + ClCl → C#CCl + O=C(Cl)CCl; broken C-C in C#CCC(=O)Cl 492, Cl-Cl in ClCl 242; formed C-Cl in C#CCl 459, C-Cl in O=C(Cl)CCl 315; ΔH 734 - 774 = -40 kJ/mol

C#Cc1nc(N(C)C)co1 + [H][H] → C#Cc1ncco1 + CNC; broken C-N in C#Cc1nc(N(C)C)co1 435, H-H in [H][H] 435; formed C-H in C#Cc1ncco1 499, N-H in CNC 393; ΔH 870 - 892 = -22 kJ/mol

COC(C)=S + C → CC + COC=S; broken C-C in COC(C)=S 379, C-H in C 438; formed C-C in CC 377, C-H in COC=S 403; ΔH 817 - 780 = 37 kJ/mol